## Computed bond dissociation enthalpies of CCC=CC=N (gas phase, 298.15 K, ±1.8 kJ/mol)

bond	radicals formed	bond dissociation enthalpy (kJ/mol)
C-H	CC[C]=CC=N + hydrogen atom, [H]	453.8
C-H	CCC=[C]C=N + hydrogen atom, [H]	445.7
C-C	[CH]=CCC + [CH]=N	437.0
C-H	[CH2]CC=CC=N + hydrogen atom, [H]	425.8
C-C	ethyl radical, [CH2]C + [CH]=CC=N	425.2
C-H	CCC=C[C]=N + hydrogen atom, [H]	404.4
N-H	CCC=CC=[N] + hydrogen atom, [H]	380.7
C-H	C[CH]C=CC=N + hydrogen atom, [H]	337.3
C-C	methyl radical, [CH3] + [CH2]C=CC=N	300.1